# Conformers, computed (isolated molecules, atoms numbered as in the SMILES, hydrogens last, machine-learned potential, ±0.004 eV)

## COc1ccc(/C=C/C=C/C=C\N(C)C)cc1

conformer  shape                                                                                             ΔE (eV)
1          C1-O2-C3-C4 0°; C5-C6-C7-C8 -178°; C7-C8-C9-C10 180°; C9-C10-C11-C12 177°; C11-C12-N13-C14 151°   0.000
2          C1-O2-C3-C4 -1°; C5-C6-C7-C8 175°; C7-C8-C9-C10 179°; C9-C10-C11-C12 -178°; C11-C12-N13-C14 -4°   0.001
3          C1-O2-C3-C4 0°; C5-C6-C7-C8 -11°; C7-C8-C9-C10 179°; C9-C10-C11-C12 -178°; C11-C12-N13-C14 -150°  0.011

## COc1ccc(/C=C/C=C\C=C/N(C)C)cc1

conformer  shape                                                                                              ΔE (eV)
1          C1-O2-C3-C4 179°; C5-C6-C7-C8 2°; C7-C8-C9-C10 -179°; C9-C10-C11-C12 -175°; C11-C12-N13-C14 -151°  0.000
2          C1-O2-C3-C4 1°; C5-C6-C7-C8 8°; C7-C8-C9-C10 -179°; C9-C10-C11-C12 -176°; C11-C12-N13-C14 -4°      0.009
3          C1-O2-C3-C4 0°; C5-C6-C7-C8 -9°; C7-C8-C9-C10 179°; C9-C10-C11-C12 -176°; C11-C12-N13-C14 -5°      0.010
4          C1-O2-C3-C4 -180°; C5-C6-C7-C8 -180°; C7-C8-C9-C10 -177°; C9-C10-C11-C12 49°; C11-C12-N13-C14 14°  0.076